Computed geometry and vibrations (isolated molecules, Å, at the energy minimum)

C#CCN(C=O)CB(O)O, C5H8BNO3

Frequencies (harmonic, cm-1): 34, 60, 65, 116, 205, 240, 259, 305, 333, 361, 379, 454, 497, 576, 643, 655, 680, 712, 810, 833, 863, 914, 950, 990, 1027, 1042, 1144, 1177, 1248, 1298, 1315, 1386, 1413, 1430, 1452, 1465, 1482, 1500, 1720, 2180, 3017, 3035, 3054, 3103, 3122, 3461, 3610, 3846
Zero-point energy: 86.4 kcal/mol
Entropy at 298.15 K (vibrations below 60 cm^-1 counted as 60): 427.7 J/(mol K)
Rotational constants (GHz): 1.968, 0.855, 0.650

18
C#CCN(C=O)CB(O)O
B 0.9548 -1.7931 -0.6343
H 0.6399 1.7534 -0.9293
H 0.4193 3.3314 2.9819
H 1.3530 -0.0312 0.6682
C 0.2361 2.8531 2.0518
C -1.7890 -0.2133 -0.3188
C -0.2328 1.6465 -0.2836
H 2.4629 -2.6504 -1.4785
O 0.0739 -2.6321 -1.2212
O 2.2879 -1.9127 -0.8894
H -0.8293 -2.4453 -0.9149
H -2.4990 0.5731 -0.6050
H 0.1347 -1.1198 1.3054
C 0.0229 2.3152 0.9957
C 0.5075 -0.6554 0.3880
H -1.0703 2.1268 -0.7882
O -2.1321 -1.3839 -0.2001
N -0.5404 0.2377 -0.1277

N#Cc1[nH]nc(C(F)(F)/C=N/O)c1Cl, C6H3ClF2N4O

Frequencies (harmonic, cm-1): 33, 54, 87, 103, 115, 136, 202, 227, 253, 273, 337, 385, 394, 408, 442, 478, 484, 537, 560, 592, 627, 671, 685, 720, 781, 932, 998, 1009, 1110, 1132, 1181, 1198, 1282, 1288, 1304, 1422, 1450, 1493, 1525, 1595, 1706, 2290, 3158, 3665, 3835
Zero-point energy: 61.7 kcal/mol
Entropy at 298.15 K (vibrations below 60 cm^-1 counted as 60): 475.7 J/(mol K)
Rotational constants (GHz): 0.907, 0.435, 0.389

17
N#Cc1[nH]nc(C(F)(F)/C=N/O)c1Cl
N 1.9134 -0.1739 -1.3533
H -2.4844 -1.4878 1.6612
F -1.1835 -2.4779 -0.4840
N 1.0324 -1.1080 -1.0073
Cl -0.9575 2.2042 -0.4310
H 2.8263 -0.4451 -1.6730
O -1.1698 -0.3742 3.3274
C 1.4237 1.0874 -1.2364
C -0.0597 -0.4407 -0.6542
N 2.8083 3.1784 -1.8193
C -1.2835 -1.1629 -0.1836
C 0.1296 0.9484 -0.7756
N -0.7522 -0.3964 2.0073
H -0.4785 0.1289 3.7643
C 2.1780 2.2436 -1.5540
F -2.3659 -0.6920 -0.8678
C -1.5768 -1.0318 1.2793